Reaction energies (calculated, gas phase, 298.15 K, from a machine-learned potential, ±0.9 kcal/mol):

reaction: ΔH (kcal/mol); Gibbs energy of reaction (kcal/mol)
- CCP(C)c1nccs1 + methyl formate (COC=O) -> COC(=O)CP(C)c1nccs1 + methane (C): -10.5; -7.7
- COC(=O)CSc1cc(Cl)cnc1[N+](=O)[O-] + water (O) -> COC(=O)CSc1cncc(Cl)c1 + nitric acid (O[N+](=O)[O-]): 25.9; 24.5
- COC(=O)C[Si](C)(C)c1c(F)c(Cl)cc(C(F)F)c1SCS + hydrogen chloride (Cl) -> COC(=O)C[Si](C)(C)c1c(F)ccc(C(F)F)c1SCS + chlorine (ClCl): 24.1; 23.5